Computed geometry and vibrations (isolated molecules, Å, at the energy minimum)

CS[C@@H]1CC[C@H](NC(C)=O)[C@H](Cl)C1, C9H16ClNOS

29
CS[C@@H]1CC[C@H](NC(C)=O)[C@H](Cl)C1 C9H16ClNOS
Cl -0.8233 2.4072 -0.0974
C -0.4723 -0.1930 -0.8726
C 1.3429 0.5110 4.0888
C 0.3627 0.1362 -4.5493
S 0.4455 1.3111 2.7471
H -2.2589 -0.7099 1.2091
H 2.0608 -0.2147 3.7130
N -0.2511 0.3136 -2.2075
H 0.1148 1.1953 -4.5646
H 1.3460 0.5203 0.0293
H 1.8836 1.2926 4.6172
H -0.7255 -0.7155 2.9781
H -0.0906 1.3003 -2.3168
H 0.6548 0.0269 4.7800
H -0.9763 -1.1558 -0.9947
H 0.0275 -2.0182 1.1045
C -0.4014 -0.1651 2.0925
C -1.6636 0.2038 1.3087
C 0.0145 -0.5292 -3.2412
H 1.4446 -1.2494 1.7959
H 1.4309 0.0193 -4.7238
C -1.4319 0.7061 -0.1083
H -2.2624 0.9251 1.8631
C 0.5199 -1.0512 1.2541
H -0.1649 -0.3757 -5.3489
C 0.8219 -0.4288 -0.1026
O -0.0253 -1.7421 -3.1194
H -2.3783 0.7687 -0.6404
H 1.4556 -1.0888 -0.6940

Vibrational wavenumbers, cm⁻¹: 35, 57, 61, 72, 88, 113, 124, 174, 194, 215, 245, 252, 345, 349, 369, 388, 475, 495, 512, 562, 597, 626, 659, 687, 742, 753, 840, 890, 901, 927, 966, 974, 988, 1000, 1019, 1060, 1065, 1078, 1108, 1116, 1168, 1185, 1225, 1242, 1264, 1280, 1300, 1326, 1347, 1354, 1356, 1369, 1378, 1395, 1403, 1415, 1470, 1476, 1479, 1490, 1490, 1495, 1497, 1544, 1742, 3014, 3020, 3039, 3044, 3046, 3054, 3057, 3088, 3100, 3104, 3107, 3124, 3136, 3143, 3156, 3629
Zero-point energy: 644 kJ/mol
Entropy at 298.15 K (vibrations below 60 cm^-1 counted as 60): 513.7 J/(mol K)
Rotational constants (GHz): 1.174, 0.346, 0.306

CS[C@@H]1CC[C@@H](O)[C@@H](SC)C1, C8H16OS2

27
CS[C@@H]1CC[C@@H](O)[C@@H](SC)C1 C8H16OS2
H 2.0131 0.7903 1.1906
C -0.9951 1.9466 -0.0569
C 0.5035 1.9597 0.2226
H 2.9354 -2.1240 0.4021
H 3.0987 -1.1092 1.8579
H 1.0190 -0.6887 -0.4527
H -1.2669 2.7779 -0.7075
H 0.7847 2.8863 0.7235
H 1.0643 1.9088 -0.7134
H -1.5308 2.0714 0.8855
S -0.7765 0.5202 -2.3740
H -1.5688 -0.4720 1.1451
H -1.4902 -0.9815 -4.0450
C 0.9209 0.7909 1.1012
H -2.5307 0.6282 -0.7865
H 0.4342 0.1526 2.8548
C 2.6352 -1.9996 1.4404
H -1.5245 -1.7833 -2.4707
C -1.7514 -0.8589 -2.9966
S 0.8386 -1.9421 1.5703
O 0.3358 0.9855 2.3771
C -1.4439 0.6282 -0.6826
C 0.4747 -0.5366 0.4821
H 2.9621 -2.8654 2.0107
H -1.3021 -1.4977 -0.2570
H -2.8148 -0.6400 -2.9208
C -1.0246 -0.5477 0.1997

Vibrational wavenumbers, cm⁻¹: 41, 55, 93, 107, 156, 167, 171, 187, 218, 254, 280, 351, 362, 370, 416, 478, 548, 580, 654, 708, 740, 746, 783, 844, 884, 903, 919, 972, 976, 976, 989, 996, 1027, 1044, 1082, 1118, 1139, 1166, 1193, 1239, 1257, 1280, 1297, 1329, 1344, 1355, 1359, 1368, 1379, 1400, 1408, 1434, 1473, 1477, 1482, 1487, 1491, 1492, 1498, 2998, 3034, 3042, 3044, 3045, 3046, 3054, 3055, 3092, 3094, 3101, 3128, 3135, 3144, 3146, 3736
Zero-point energy: 613 kJ/mol
Entropy at 298.15 K (vibrations below 60 cm^-1 counted as 60): 473.4 J/(mol K)
Rotational constants (GHz): 1.208, 0.570, 0.455

CS[C@@H]1CC[C@@H](O)[C@H](SC)C1, C8H16OS2

27
CS[C@@H]1CC[C@@H](O)[C@H](SC)C1 C8H16OS2
H -1.5556 -1.3868 -0.0230
C -0.2457 1.0348 -0.2257
H 0.3373 -2.7067 0.8148
C 1.1762 0.4773 -0.2597
H -2.9496 1.4023 -1.2478
H 4.0178 1.1479 -0.3101
H -0.7428 0.7765 -1.1651
C 1.1502 -1.0459 -0.3188
H -2.4999 -1.1228 2.1548
H 0.6808 -1.3450 -1.2598
H -0.2278 2.1219 -0.1524
C 0.3749 -1.6185 0.8630
S 2.0307 1.2316 -1.6678
H 0.8635 -1.3536 1.8044
C -3.4239 0.8173 -0.4645
S -2.6833 1.1500 1.1460
H -0.5296 0.7360 1.8851
H 3.8775 -0.3038 -1.3351
H 2.1646 -1.4448 -0.3281
H 1.7013 0.7981 0.6460
O -1.6891 -1.6292 2.0253
C 3.7302 0.7723 -1.2903
H -3.3865 -0.2409 -0.7124
H -4.4652 1.1188 -0.3828
H 4.3561 1.2427 -2.0448
C -1.0423 -1.0776 0.8988
C -1.0200 0.4483 0.9499

Vibrational wavenumbers, cm⁻¹: 50, 55, 85, 112, 148, 166, 180, 201, 234, 248, 277, 314, 344, 380, 440, 449, 477, 503, 569, 714, 740, 764, 780, 859, 870, 923, 958, 974, 975, 984, 992, 1009, 1057, 1096, 1101, 1134, 1144, 1151, 1202, 1251, 1271, 1279, 1306, 1311, 1330, 1351, 1358, 1361, 1375, 1378, 1396, 1439, 1477, 1478, 1488, 1493, 1493, 1497, 1504, 2967, 3015, 3030, 3035, 3038, 3042, 3044, 3052, 3091, 3097, 3098, 3131, 3142, 3145, 3148, 3745
Zero-point energy: 612 kJ/mol
Entropy at 298.15 K (vibrations below 60 cm^-1 counted as 60): 476.4 J/(mol K)
Rotational constants (GHz): 1.404, 0.462, 0.379

FC(F)(F)[C@@H]1C[C@@H](Cl)CC[C@@H]1Br, C7H9BrClF3

21
FC(F)(F)[C@@H]1C[C@@H](Cl)CC[C@@H]1Br C7H9BrClF3
H -0.9310 -0.0556 -1.3208
C -0.9903 -0.1342 0.8142
C -0.3087 -1.4899 0.9148
H -0.5363 -1.9506 1.8719
F -2.6915 1.5670 -0.8963
H -0.6648 0.4709 1.6628
H -2.0705 -0.2528 0.8779
H 2.6383 -0.5315 -0.6398
C 1.1947 -1.3903 0.7143
C -0.6137 0.5731 -0.4827
C 1.5586 -0.6442 -0.5629
H 1.6317 -2.3872 0.7054
C 0.8949 0.7225 -0.6457
C -1.4022 1.8531 -0.6621
F -1.3734 2.6544 0.4035
H 1.2236 -1.2208 -1.4292
F -0.9592 2.5598 -1.7089
Cl -1.0163 -2.6135 -0.3080
Br 1.6845 1.9124 0.7016
H 1.1281 1.2139 -1.5848
H 1.6038 -0.8564 1.5750

Vibrational wavenumbers, cm⁻¹: 51, 84, 96, 131, 145, 176, 250, 302, 315, 362, 389, 401, 497, 503, 570, 578, 590, 650, 706, 758, 797, 861, 928, 930, 943, 1013, 1052, 1068, 1088, 1149, 1168, 1181, 1189, 1201, 1247, 1270, 1299, 1313, 1332, 1343, 1359, 1384, 1394, 1401, 1432, 1479, 1486, 1493, 3040, 3043, 3050, 3059, 3110, 3112, 3115, 3119, 3134
Zero-point energy: 414 kJ/mol
Entropy at 298.15 K (vibrations below 60 cm^-1 counted as 60): 449.7 J/(mol K)
Rotational constants (GHz): 0.707, 0.518, 0.346

FC(F)(F)[C@@H]1C[C@@H](Cl)CC[C@H]1Br, C7H9BrClF3

21
FC(F)(F)[C@@H]1C[C@@H](Cl)CC[C@H]1Br C7H9BrClF3
H -1.8157 -0.7345 0.7280
H -2.1254 0.9151 0.2124
C -1.3409 0.1755 0.3604
F -1.4414 1.8106 -2.0092
C 1.4999 -0.5896 0.3055
H 0.0471 1.6298 1.1622
C -0.6691 -0.1564 -0.9772
H -1.3895 -0.6848 -1.6024
C -0.3550 0.6522 1.4160
F 0.5486 1.8963 -1.1969
H 1.0974 -1.1451 -1.7466
C 0.7684 -0.3459 1.6220
H 0.3480 -1.2801 1.9964
H 1.9795 0.3342 -0.0254
H 2.2857 -1.3307 0.4404
F 0.1655 0.7605 -2.9833
C -0.3420 1.0849 -1.7876
C 0.5665 -1.0450 -0.8054
Cl -1.2404 0.8971 2.9548
Br -0.0493 -2.8717 -0.4374
H 1.4621 0.0275 2.3734

Vibrational wavenumbers, cm⁻¹: 49, 69, 100, 152, 172, 203, 244, 264, 306, 312, 363, 416, 428, 499, 540, 584, 613, 696, 724, 796, 802, 861, 905, 917, 942, 1010, 1056, 1064, 1116, 1138, 1157, 1178, 1207, 1222, 1246, 1257, 1294, 1317, 1326, 1347, 1370, 1385, 1396, 1399, 1417, 1488, 1491, 1505, 3053, 3061, 3068, 3082, 3104, 3110, 3118, 3129, 3134
Zero-point energy: 414 kJ/mol
Entropy at 298.15 K (vibrations below 60 cm^-1 counted as 60): 451.5 J/(mol K)
Rotational constants (GHz): 0.579, 0.510, 0.322

FC(F)(F)[C@@H]1C[C@H](Cl)CC[C@H]1Br, C7H9BrClF3

21
FC(F)(F)[C@@H]1C[C@H](Cl)CC[C@H]1Br C7H9BrClF3
Br 2.9461 0.5839 0.9016
H -1.8486 0.8986 2.1720
C 0.2280 0.7482 1.5960
Cl -3.3924 -0.2862 0.0156
C 1.0762 0.6331 0.3386
C 0.6709 -0.5818 -0.4948
H 0.8842 -1.4931 0.0688
H -1.4629 1.7344 0.6725
F 1.4131 0.4535 -2.4877
C -0.8334 -0.5015 -0.8118
H 0.4186 -0.1232 2.2272
H 0.5439 1.6245 2.1590
C 1.4303 -0.7015 -1.8076
H -1.1387 -1.3841 -1.3678
H -1.5607 -1.2804 1.0584
C -1.6590 -0.3789 0.4539
H 0.9943 1.5350 -0.2647
H -1.0278 0.3686 -1.4428
F 2.7029 -1.0553 -1.6489
F 0.8721 -1.6305 -2.5973
C -1.2571 0.8367 1.2598

Vibrational wavenumbers, cm⁻¹: 39, 64, 107, 137, 159, 206, 246, 250, 279, 309, 371, 414, 439, 461, 483, 561, 585, 693, 728, 792, 814, 886, 894, 952, 991, 1006, 1058, 1096, 1112, 1128, 1157, 1181, 1207, 1222, 1254, 1268, 1284, 1307, 1321, 1327, 1363, 1374, 1380, 1397, 1423, 1492, 1496, 1508, 3042, 3048, 3052, 3065, 3078, 3102, 3110, 3116, 3133
Zero-point energy: 413 kJ/mol
Entropy at 298.15 K (vibrations below 60 cm^-1 counted as 60): 455.3 J/(mol K)
Rotational constants (GHz): 0.811, 0.385, 0.278